Calculated conformers (gas phase, atoms numbered as in the SMILES, hydrogens last, machine-learned potential, ±0.1 kcal/mol)

C#CC[C@H]1C(=O)N[C@H]1NC(C)=O:

conformer	shape	ΔE (kcal/mol)
1	C2-C3-C4-C5 -167°; N7-C8-N9-C10 -63°; C8-N9-C10-C11 -173°	0.00
2	C2-C3-C4-C5 -45°; N7-C8-N9-C10 -114°; C8-N9-C10-C11 175°	0.31
3	C2-C3-C4-C5 -42°; N7-C8-N9-C10 -168°; C8-N9-C10-C11 -171°	0.69
4	C2-C3-C4-C5 -169°; N7-C8-N9-C10 -151°; C8-N9-C10-C11 -169°	1.30

C#CC[C@H]1C(=O)N[C@@H]1NC(C)=O:

conformer	shape	ΔE (kcal/mol)
1	C2-C3-C4-C5 -170°; N7-C8-N9-C10 69°; C8-N9-C10-C11 178°	0.00
2	C2-C3-C4-C5 -54°; N7-C8-N9-C10 77°; C8-N9-C10-C11 -176°	0.44
3	C2-C3-C4-C5 -50°; N7-C8-N9-C10 -171°; C8-N9-C10-C11 175°	0.58
4	C2-C3-C4-C5 78°; N7-C8-N9-C10 -180°; C8-N9-C10-C11 175°	2.24

C=CCC(C)(C)O:

conformer	shape	ΔE (kcal/mol)
1	C1-C2-C3-C4 102°; C2-C3-C4-C5 -177°; C3-C4-O7-H19 49°	0.00
2	C1-C2-C3-C4 -123°; C2-C3-C4-C5 -179°; C3-C4-O7-H19 177°	1.00
3	C1-C2-C3-C4 -115°; C2-C3-C4-C5 -62°; C3-C4-O7-H19 -63°	1.29
4	C1-C2-C3-C4 119°; C2-C3-C4-C5 -174°; C3-C4-O7-H19 -49°	2.10
5	C1-C2-C3-C4 17°; C2-C3-C4-C5 -178°; C3-C4-O7-H19 -56°	3.74